## Dissociation curves of C=CC1CCC1 and CNC, C···C, computed (isolated molecules, molecules kept rigid in the shapes that they have in contact, zero with the same shapes far apart, machine-learned potential, ±0.004 eV)

{"distance_angstrom": 3.30, "energy_ev": -0.059}
{"distance_angstrom": 3.50, "energy_ev": -0.121}
{"distance_angstrom": 3.70, "energy_ev": -0.134}
{"distance_angstrom": 3.90, "energy_ev": -0.126}
{"distance_angstrom": 4.10, "energy_ev": -0.110}
{"distance_angstrom": 4.40, "energy_ev": -0.084}
{"distance_angstrom": 4.70, "energy_ev": -0.062}
{"distance_angstrom": 5.20, "energy_ev": -0.037}
{"distance_angstrom": 5.70, "energy_ev": -0.023}
{"distance_angstrom": 6.70, "energy_ev": -0.010}
{"distance_angstrom": 7.70, "energy_ev": -0.005}
{"distance_angstrom": 9.70, "energy_ev": -0.002}